# Calculated conformers (gas phase, atoms numbered as in the SMILES, hydrogens last, machine-learned potential, ±0.1 kcal/mol)

## C#C[C@]1(/N=C/c2nnn[nH]2)CNCC[C@H]2C[C@@]21C(C)C

conformer,shape,energy above the lowest (kcal/mol)
1,C2-C3-N4-C5 -2°; N4-C5-C6-N7 178°; C16-C17-C18-C19 -65°,0.00
2,C2-C3-N4-C5 0°; N4-C5-C6-N7 178°; C16-C17-C18-C19 155°,1.31
3,C2-C3-N4-C5 4°; N4-C5-C6-N7 180°; C16-C17-C18-C19 161°,1.47

## C#C[C@]1(/N=C/c2nnn[nH]2)CNCC[C@@H]2C[C@]21C(C)C

conformer,shape,energy above the lowest (kcal/mol)
1,C2-C3-N4-C5 -2°; N4-C5-C6-N7 -178°; C16-C17-C18-C19 63°,0.00
2,C2-C3-N4-C5 -6°; N4-C5-C6-N7 179°; C16-C17-C18-C19 -61°,0.06
3,C2-C3-N4-C5 -111°; N4-C5-C6-N7 177°; C16-C17-C18-C19 63°,1.60
4,C2-C3-N4-C5 -121°; N4-C5-C6-N7 178°; C16-C17-C18-C19 -164°,3.15

## C#C[C@]1(/N=N/c2c[nH]c(N)c2C=C)CSC[C@@H](NN)C1

conformer,shape,energy above the lowest (kcal/mol)
1,C2-C3-N4-N5 4°; N4-N5-C6-C7 0°; N8-C9-N10-H24 -121°; C9-C11-C12-C13 -179°; C16-C17-N18-N19 -166°; C2 on C3 axial; N4 on C3 equatorial; N18 on C17 equatorial,0.00
2,C2-C3-N4-N5 121°; N4-N5-C6-C7 -180°; N8-C9-N10-H24 175°; C9-C11-C12-C13 -37°; C16-C17-N18-N19 -167°; C2 on C3 axial; N4 on C3 equatorial; N18 on C17 equatorial,0.13
3,C2-C3-N4-N5 120°; N4-N5-C6-C7 5°; N8-C9-N10-H24 -122°; C9-C11-C12-C13 -179°; C16-C17-N18-N19 -167°; C2 on C3 axial; N4 on C3 equatorial; N18 on C17 equatorial,0.35
4,C2-C3-N4-N5 122°; N4-N5-C6-C7 1°; N8-C9-N10-H24 116°; C9-C11-C12-C13 178°; C16-C17-N18-N19 -59°; C2 on C3 axial; N4 on C3 equatorial; N18 on C17 equatorial,1.12
5,C2-C3-N4-N5 125°; N4-N5-C6-C7 2°; N8-C9-N10-H24 -118°; C9-C11-C12-C13 -3°; C16-C17-N18-N19 -170°; C2 on C3 axial; N4 on C3 equatorial; N18 on C17 equatorial,1.73

## C#C[C@]1(NC(=O)[C@]23CCCCC[C@H]2CCOC3)NCCCO1

conformer,shape,energy above the lowest (kcal/mol)
1,C2-C3-N4-C5 180°; C3-N4-C5-O6 12°; N4-C5-C7-C8 -128°; hydrogen bond N4-H···O16 1.95 Å; hydrogen bond N18-H···O6 2.07 Å,0.00
2,C2-C3-N4-C5 -65°; C3-N4-C5-O6 -10°; N4-C5-C7-C8 -15°; hydrogen bond N18-H···O6 2.17 Å,2.72
3,C2-C3-N4-C5 -175°; C3-N4-C5-O6 13°; N4-C5-C7-C8 -105°; hydrogen bond N4-H···O16 2.02 Å; hydrogen bond N18-H···O6 2.01 Å,2.98
4,C2-C3-N4-C5 -52°; C3-N4-C5-O6 -3°; N4-C5-C7-C8 -61°,6.59